Enthalpies of homolysis (calculated, isolated molecules, 298.15 K, from a machine-learned potential, ±0.5 kcal/mol)

CC(=O)NCC(S)=C=O

bond	radicals formed	enthalpy of homolysis (kcal/mol)
N-H	CC(=O)[N]CC(S)=C=O + [H]	108.5
C-H	[CH2]C(=O)NCC(S)=C=O + [H]	100.2
C-N	C[C]=O + [NH]CC(S)=C=O	97.7
C-C	[CH3] + O=[C]NCC(S)=C=O	88.9
C-H	CC(=O)N[CH]C(S)=C=O + [H]	87.4
C-N	CC([NH])=O + [CH2]C(S)=C=O	86.2
C-S	CC(=O)NC[C]=C=O + [SH]	76.9
C-C	[CH2]NC(C)=O + O=C=[C]S	74.4
S-H	CC(=O)NCC([S])=C=O + [H]	70.8

CC(=O)OC(=C=O)CO

bond	radicals formed	enthalpy of homolysis (kcal/mol)
O-H	CC(=O)OC(=C=O)C[O] + [H]	108.2
C-H	[CH2]C(=O)OC(=C=O)CO + [H]	98.5
C-C	[CH3] + O=[C]OC(=C=O)CO	97.0
C-C	CC(=O)O[C]=C=O + [CH2]O	86.1
C-O	CC([O])=O + O=C=[C]CO	80.7
C-O	[CH2]C(=C=O)OC(C)=O + [OH]	76.6
C-H	CC(=O)OC(=C=O)[CH]O + [H]	75.3
C-O	C[C]=O + [O]C(=C=O)CO	64.2

CC(=O)OC(C)=C=O

bond	radicals formed	enthalpy of homolysis (kcal/mol)
C-H	[CH2]C(=O)OC(C)=C=O + [H]	98.5
C-C	[CH3] + CC(=C=O)O[C]=O	94.6
C-C	CC(=O)O[C]=C=O + [CH3]	87.7
C-H	[CH2]C(=C=O)OC(C)=O + [H]	82.3
C-O	CC([O])=O + C[C]=C=O	78.5
C-O	C[C]=O + CC([O])=C=O	61.0